## Tautomers (computed, isolated molecules, 298.15 K, from a machine-learned potential, ±0.6 kcal/mol)

| tautomer A | tautomer B | ΔH (A to B) (kcal/mol) | ΔG (A to B) (kcal/mol) |
| --- | --- | --- | --- |
| COC(=O)COc1cccc(Cl)c1 | COC(O)=COc1cccc(Cl)c1 | 24.8 | 24.4 |